# Isomers, calculated (gas phase, 298.15 K)

## C13H15N3O5S (±0.9 kcal/mol)

| isomer | enthalpy above the lowest of these (kcal/mol) |
| --- | --- |
| CCO[C@@H](C(C)=O)N(c1cnno1)S(=O)(=O)c1ccccc1 | 1.5 |
| C[C@@H](NC(=O)c1ccc([N+](=O)[O-])nc1)O[C@@H]1CS[C@H](C=O)C1 | 0.0 |

## C7H14ClN3 (±0.2 kcal/mol)

| isomer | enthalpy above the lowest of these (kcal/mol) |
| --- | --- |
| NCN1CN[C@@H]2CC[C@]2(Cl)C1 | 0.0 |
| NCN1CN[C@@H]2CC[C@@]2(Cl)C1 | 10.5 |

## C10H18O2 (±0.2 kcal/mol)

| isomer | enthalpy above the lowest of these (kcal/mol) |
| --- | --- |
| C=C[C@@H](OC)O/C=C\C(C)(C)C | 1.7 |
| C=C[C@@H](OC)O/C=C/C(C)(C)C | 0.0 |

## C7H13ClN2 (±0.5 kcal/mol)

| isomer | enthalpy above the lowest of these (kcal/mol) |
| --- | --- |
| CC(C)[C@@](N)(C#N)CCCl | 0.0 |
| CN(C)CC[C@@H](Cl)CC#N | 11.3 |

## C6H14NOP (±0.19 kcal/mol)

| isomer | enthalpy above the lowest of these (kcal/mol) |
| --- | --- |
| CP(C)/C=C(/O)CCN | 0.0 |
| CP(C)/C=C(\O)CCN | 0.5 |

## C6H7NO2 (±0.19 kcal/mol)

| isomer | enthalpy above the lowest of these (kcal/mol) |
| --- | --- |
| N[C@@H]1O[C@@H]1c1ccco1 | 1.3 |
| N[C@@H]1O[C@H]1c1ccco1 | 0.0 |